## Computed vibrations (gas phase, harmonic)

### O=C(Nc1cccc2ccncc12)c1ncnc2ncnnc12, C15H9N7O

Frequencies (harmonic, cm-1): 13, 29, 50, 66, 84, 145, 169, 176, 180, 215, 223, 283, 306, 374, 399, 412, 436, 451, 473, 481, 514, 529, 542, 552, 564, 584, 636, 665, 676, 691, 734, 753, 766, 791, 803, 815, 842, 852, 870, 888, 894, 930, 931, 939, 981, 990, 1001, 1004, 1006, 1033, 1066, 1090, 1110, 1163, 1167, 1183, 1202, 1239, 1247, 1292, 1301, 1318, 1332, 1355, 1370, 1403, 1404, 1442, 1448, 1465, 1488, 1499, 1532, 1564, 1585, 1606, 1615, 1627, 1634, 1681, 1765, 3158, 3182, 3186, 3199, 3202, 3203, 3215, 3262, 3477
Zero-point energy: 144.4 kcal/mol
Entropy at 298.15 K (vibrations below 60 cm^-1 counted as 60): 545.6 J/(mol K)
Rotational constants (GHz): 0.528, 0.167, 0.127

### O=C(Nc1cccc2ccsc12)c1nc2cccc(CCO)c2[nH]1, C18H15N3O2S

Frequencies (harmonic, cm-1): 12, 27, 30, 43, 70, 98, 105, 130, 160, 172, 185, 196, 236, 254, 268, 286, 299, 301, 323, 383, 429, 451, 463, 490, 502, 533, 535, 562, 569, 603, 611, 613, 639, 651, 665, 693, 702, 712, 719, 748, 760, 789, 794, 808, 811, 848, 860, 880, 898, 901, 910, 917, 952, 979, 988, 994, 1044, 1048, 1065, 1076, 1080, 1104, 1107, 1131, 1171, 1177, 1196, 1209, 1244, 1250, 1265, 1270, 1300, 1308, 1312, 1346, 1366, 1374, 1384, 1403, 1420, 1449, 1455, 1474, 1492, 1502, 1525, 1529, 1541, 1554, 1597, 1619, 1644, 1650, 1659, 1748, 3022, 3034, 3071, 3092, 3173, 3186, 3195, 3203, 3214, 3217, 3248, 3250, 3535, 3575, 3852
Zero-point energy: 189.4 kcal/mol
Entropy at 298.15 K (vibrations below 60 cm^-1 counted as 60): 608.1 J/(mol K)
Rotational constants (GHz): 0.508, 0.103, 0.086

### O=C(Nc1cccc2cnccc12)N[C@@H]1CO1, C12H11N3O2

Frequencies (harmonic, cm-1): 19, 49, 64, 93, 112, 148, 170, 187, 264, 274, 312, 396, 413, 436, 475, 492, 505, 518, 562, 578, 583, 652, 656, 699, 766, 774, 803, 811, 818, 826, 830, 892, 916, 930, 952, 956, 986, 996, 1009, 1070, 1087, 1108, 1129, 1157, 1172, 1194, 1205, 1215, 1237, 1276, 1296, 1305, 1332, 1368, 1402, 1412, 1424, 1457, 1472, 1497, 1524, 1525, 1602, 1622, 1634, 1675, 1786, 3127, 3135, 3148, 3176, 3184, 3196, 3202, 3230, 3252, 3617, 3625
Zero-point energy: 137.2 kcal/mol
Entropy at 298.15 K (vibrations below 60 cm^-1 counted as 60): 494.7 J/(mol K)
Rotational constants (GHz): 0.804, 0.323, 0.232

### O=C(Nc1cccc2cnccc12)N[C@@H]1CO[C@@H]2COCS[C@H]12, C16H17N3O3S

Frequencies (harmonic, cm-1): 14, 36, 40, 50, 76, 82, 104, 138, 159, 173, 192, 208, 240, 275, 280, 318, 350, 384, 396, 404, 413, 448, 466, 474, 482, 514, 529, 560, 571, 596, 643, 653, 676, 708, 737, 751, 766, 770, 782, 805, 807, 831, 849, 854, 904, 909, 921, 930, 956, 973, 986, 991, 993, 999, 1038, 1054, 1060, 1071, 1106, 1116, 1129, 1146, 1180, 1191, 1197, 1207, 1217, 1237, 1254, 1264, 1267, 1275, 1291, 1303, 1323, 1334, 1339, 1344, 1364, 1383, 1392, 1404, 1410, 1419, 1427, 1443, 1466, 1477, 1490, 1497, 1525, 1532, 1555, 1617, 1633, 1668, 1756, 2962, 2993, 3004, 3029, 3078, 3096, 3101, 3124, 3134, 3148, 3182, 3188, 3189, 3208, 3210, 3615, 3618
Zero-point energy: 200.8 kcal/mol
Entropy at 298.15 K (vibrations below 60 cm^-1 counted as 60): 594.3 J/(mol K)
Rotational constants (GHz): 0.441, 0.159, 0.136

### O=C(Nc1cccc2cscc12)c1nn[nH]n1, C10H7N5OS

Frequencies (harmonic, cm-1): 27, 44, 68, 76, 152, 187, 191, 230, 238, 298, 325, 421, 457, 470, 517, 534, 577, 583, 597, 619, 628, 648, 683, 738, 741, 770, 772, 807, 810, 858, 892, 903, 918, 925, 982, 1018, 1046, 1065, 1077, 1130, 1169, 1182, 1200, 1216, 1242, 1278, 1301, 1344, 1367, 1389, 1418, 1461, 1476, 1532, 1552, 1580, 1603, 1672, 1773, 3188, 3206, 3235, 3252, 3252, 3601, 3652
Zero-point energy: 106.0 kcal/mol
Entropy at 298.15 K (vibrations below 60 cm^-1 counted as 60): 485.3 J/(mol K)
Rotational constants (GHz): 0.882, 0.235, 0.186

### O=C(Nc1cccc2ncccc12)c1cncnc1, C14H10N4O

Frequencies (harmonic, cm-1): 10, 35, 52, 73, 114, 164, 176, 206, 231, 285, 311, 376, 404, 417, 438, 470, 487, 495, 531, 534, 572, 604, 637, 658, 704, 734, 750, 758, 775, 805, 817, 840, 893, 911, 932, 941, 952, 991, 1000, 1000, 1021, 1026, 1057, 1075, 1091, 1120, 1161, 1178, 1198, 1201, 1217, 1229, 1265, 1293, 1307, 1361, 1373, 1394, 1435, 1443, 1449, 1462, 1505, 1530, 1582, 1601, 1619, 1630, 1641, 1670, 1750, 3152, 3167, 3174, 3196, 3197, 3200, 3210, 3218, 3256, 3669
Zero-point energy: 137.8 kcal/mol
Entropy at 298.15 K (vibrations below 60 cm^-1 counted as 60): 506.0 J/(mol K)
Rotational constants (GHz): 0.886, 0.197, 0.165